Binding of pairs of molecules, calculated (isolated molecules, best geometry found, against the relaxed molecules far apart, from a machine-learned potential, ±0.4 kJ/mol)

| pair | interaction energy (kJ/mol) |
| --- | --- |
| C#C[C@@](C)(N)O with CN (methylamine) | -40 |
| COCOC[SiH3] with CSC (dimethyl sulfide) | -9 |
| C[C@@H](O)CF with O (water) | -27 |
| OC/C(O)=N/O with C=C (ethylene) | -18 |
| CC(C)=O (acetone) with ClCl (chlorine) | -17 |
| Cn1cccc1 with N (ammonia) | -20 |
| CSNC(N)=S with c1ccccc1 (benzene) | -25 |
| CN(C)C (trimethylamine) with C=CC=O (acrolein) | -20 |